Electron affinities of radicals, computed (isolated molecules, 298.15 K, ±2 kJ/mol)

| radical | anion | electron affinity (kJ/mol) |
| --- | --- | --- |
| NCC1CC[N]CC1N | NCC1CC[N-]CC1N | 98.1 |
| [NH]CC1CCNCC1N | [NH-]CC1CCNCC1N | 111.0 |
| [NH]C1CNCCC1CN | [NH-]C1CNCCC1CN | 130.1 |
| [NH]COCO | [NH-]COCO | 175.9 |
| [O]OCC=C[N+](=O)[O-] | O=[N+]([O-])C=CCO[O-] | 198.2 |
| CC(=O)Oc1cccc(CCC[O])c1 | CC(=O)Oc1cccc(CCC[O-])c1 | 209.7 |
| NCOC[O] | NCOC[O-] | 239.2 |
| [CH2]C(=O)Oc1cccc(CCCO)c1 | [CH2-]C(=O)Oc1cccc(CCCO)c1 | 242.4 |
| CC(N)(C#N)[CH]C(=O)O | CC(N)(C#N)[CH-]C(=O)O | 244.2 |
| [C]#Cc1ncccn1 | [C-]#Cc1ncccn1 | 336.1 |
| CC(N)(C#N)CC([O])=O | CC(N)(C#N)CC(=O)[O-] | 393.9 |